**Calculated isomers (gas phase, 298.15 K, from a machine-learned potential, ±2 kJ/mol)**

C6H10BNO3:

isomer	enthalpy above the lowest of these (kJ/mol)
OCCc1ccc(B(O)O)[nH]1	0.0
N#CC[C@H](CC=O)CB(O)O	41.5
O=C1N[C@H](C2CC2)[C@H]1B(O)O	92.8
C=C/C=C(\B(O)O)C(=O)CN	95.2
O=C1N[C@H](B(O)O)[C@@H]1C1CC1	116.3
C=C/C=C(\CN)C(=O)B(O)O	130.9
CC#CCOC(=N)CB(O)O	175.3
C#CCCC(=N)OCB(O)O	193.9

C8H8F3NO2S:

isomer	enthalpy above the lowest of these (kJ/mol)
O=C(Cc1cccs1)NCOC(F)(F)F	0.0
NS(=O)(=O)Cc1ccc(C(F)(F)F)cc1	12.5
O=C(COC(F)(F)F)NCc1cccs1	17.5
O=CN(COC(F)(F)F)Cc1cccs1	41.3
Nc1cccc(OCOC(F)(F)F)c1S	43.1
O=S(=O)(NCC(F)(F)F)c1ccccc1	53.3
CNS(=O)(=O)c1cccc(C(F)(F)F)c1	57.4
CS(=O)(=O)c1ccc(CC(F)(F)F)cn1	58.7
FC(F)(F)OC[C@H]1COCc2scnc21	69.5
FC(F)(F)O[C@H]1CCCc2ncoc2S1	74.5